Enthalpies of isomers, calculated (isolated molecules, 298.15 K)

**C7H14BrNO (±1.9 kJ/mol)**

isomer: ΔH relative to the lowest isomer listed (kJ/mol)
- CCC[C@H](Br)C(=O)NCC: 0
- CC(C)CC(=O)N(C)CBr: 23
- CC(C)CN(C)C(=O)CBr: 39
- CC(C)N1CCO[C@H](Br)C1: 114

**C10H11FO (±2 kJ/mol)**

- F[C@H]1C[C@H](c2ccccc2)CO1: 0
- Cc1ccc([C@H](F)CC=O)cc1: 15
- C[C@H](CC=O)c1ccc(F)cc1: 20
- O=C[C@H](F)CCc1ccccc1: 27
- O/C(=C\Cc1ccccc1)CF: 55
- OCc1cccc(/C=C/CF)c1: 72
- OC/C=C/c1cccc(CF)c1: 73
- COC/C=C/c1cccc(F)c1: 105
- FC/C=C/OCc1ccccc1: 105
- COC/C=C/c1ccc(F)cc1: 106
- FCCc1cccc([C@H]2CO2)c1: 115
- Cc1ccc(CO/C=C\F)cc1: 116

**C3H8N2OS (±0.7 kJ/mol)**

- N[C@H]1ONC[C@H]1S: 0
- N[C@H]1ONC[C@@H]1S: 1

**C11H10N2O (±3 kJ/mol)**

- CC(=O)Nc1cccc2cnccc12: 0
- Oc1ccc(Cc2ccccc2)nn1: 125
- c1ccc(OCc2cnccn2)cc1: 135
- OCc1ccc(-c2ccccc2)nn1: 158
- COc1ccc(-c2ccccc2)nn1: 169

**C5H4F3N3OS (±1 kJ/mol)**

- O/N=C\Sc1ccnn1C(F)(F)F: 0
- O/N=C/Sc1ccnn1C(F)(F)F: 12

**C9H15NO2S (±1 kJ/mol)**

- O=C(N[C@H]1CO1)[C@@H]1CCCCSC1: 0
- O=C(N[C@H]1CO1)[C@H]1CCCCSC1: 3